# Calculated conformers (gas phase, atoms numbered as in the SMILES, hydrogens last, ±0.004 eV)

## O=C(O)C[C@H](O)C(=O)CB(O)O

conformer	shape	energy above the lowest (eV)
1	O1-C2-O3-H13 0°; O1-C2-C4-C5 -109°; C2-C4-C5-O6 -151°; C4-C5-O6-H17 -128°; C4-C5-C7-O8 124°; hydrogen bond O6-H···O8 1.93 Å; hydrogen bond O11-H···O1 1.82 Å	0.000
2	O1-C2-O3-H13 0°; O1-C2-C4-C5 -47°; C2-C4-C5-O6 -64°; C4-C5-O6-H17 -65°; C4-C5-C7-O8 50°; hydrogen bond O12-H···O6 1.89 Å	0.121
3	O1-C2-O3-H13 -3°; O1-C2-C4-C5 94°; C2-C4-C5-O6 178°; C4-C5-O6-H17 167°; C4-C5-C7-O8 -111°; hydrogen bond O11-H···O8 1.99 Å	0.130

## O=C(O)CCC(=O)[C@H](O)c1ccco1

conformer	shape	energy above the lowest (eV)
1	O1-C2-O3-H15 1°; O1-C2-C4-C5 -1°; C2-C4-C5-C6 -65°; C4-C5-C6-O7 -32°; C5-C6-C8-O9 175°; hydrogen bond O9-H···O7 2.00 Å	0.000
2	O1-C2-O3-H15 1°; O1-C2-C4-C5 0°; C2-C4-C5-C6 -65°; C4-C5-C6-O7 -30°; C5-C6-C8-O9 176°; hydrogen bond O9-H···O7 1.98 Å	0.006
3	O1-C2-O3-H15 0°; O1-C2-C4-C5 13°; C2-C4-C5-C6 67°; C4-C5-C6-O7 10°; C5-C6-C8-O9 -177°; hydrogen bond O9-H···O7 1.96 Å	0.044
4	O1-C2-O3-H15 0°; O1-C2-C4-C5 17°; C2-C4-C5-C6 70°; C4-C5-C6-O7 0°; C5-C6-C8-O9 179°; hydrogen bond O9-H···O7 1.96 Å	0.045
5	O1-C2-O3-H15 1°; O1-C2-C4-C5 13°; C2-C4-C5-C6 -171°; C4-C5-C6-O7 8°; C5-C6-C8-O9 -175°; hydrogen bond O9-H···O7 1.96 Å	0.072

## O=C[C@H](O)C(=O)CC(F)(F)F

conformer	shape	energy above the lowest (eV)
1	O1-C2-C3-O4 -3°; C2-C3-O4-H14 5°; C2-C3-C5-O6 -64°; C3-C5-C7-C8 -178°; C5-C7-C8-F9 179°; hydrogen bond O4-H···O1 2.03 Å	0.000
2	O1-C2-C3-O4 -172°; C2-C3-O4-H14 -118°; C2-C3-C5-O6 115°; C3-C5-C7-C8 -87°; C5-C7-C8-F9 -58°; hydrogen bond O4-H···O6 2.01 Å	0.015
3	O1-C2-C3-O4 -172°; C2-C3-O4-H14 -116°; C2-C3-C5-O6 115°; C3-C5-C7-C8 171°; C5-C7-C8-F9 -58°; hydrogen bond O4-H···O6 1.99 Å	0.029
4	O1-C2-C3-O4 -4°; C2-C3-O4-H14 6°; C2-C3-C5-O6 -51°; C3-C5-C7-C8 90°; C5-C7-C8-F9 -176°; hydrogen bond O4-H···O1 2.02 Å	0.039

## O=C[C@H](O)C(=O)CCl

conformer	shape	energy above the lowest (eV)
1	O1-C2-C3-O4 -5°; C2-C3-O4-H11 1°; C2-C3-C5-O6 -74°; C3-C5-C7-Cl8 -69°; hydrogen bond O4-H···O1 2.04 Å	0.000
2	O1-C2-C3-O4 -4°; C2-C3-O4-H11 6°; C2-C3-C5-O6 -62°; C3-C5-C7-Cl8 180°; hydrogen bond O4-H···O1 2.03 Å	0.029
3	O1-C2-C3-O4 180°; C2-C3-O4-H11 -115°; C2-C3-C5-O6 114°; C3-C5-C7-Cl8 -62°; hydrogen bond O4-H···O6 2.01 Å	0.042
4	O1-C2-C3-O4 -4°; C2-C3-O4-H11 6°; C2-C3-C5-O6 -48°; C3-C5-C7-Cl8 72°; hydrogen bond O4-H···O1 2.02 Å	0.067